## Reaction enthalpies from bond strengths, calculated (isolated molecules, 298.15 K, bond dissociation enthalpies in kJ/mol, ±2 kJ/mol)

CC(=O)COC(=O)C(O)CO + C -> CC(=O)COC(=O)C(C)O + CO; broken C-C in CC(=O)COC(=O)C(O)CO 314.9, C-H in C 438.0; formed C-C in CC(=O)COC(=O)C(C)O 321.0, C-H in CO 401.6; ΔH 752.9 - 722.6 = 30.3 kJ/mol